## Reaction enthalpies from bond strengths (computed, gas phase, 298.15 K, bond dissociation enthalpies in kcal/mol, ±0.6 kcal/mol)

CSCNC(=O)C(N)c1ccccc1 + [H][H] (hydrogen) → CSCN + NC(C=O)c1ccccc1; broken N-C in CSCNC(=O)C(N)c1ccccc1 99.6, H-H in [H][H] (hydrogen) 104.1; formed N-H in CSCN 100.6, C-H in NC(C=O)c1ccccc1 90.6; ΔH 203.7 - 191.2 = 12.5 kcal/mol